# Reaction energies (calculated, gas phase, 298.15 K, ±0.6 kcal/mol)

reaction: type; reaction enthalpy (kcal/mol); Gibbs energy of reaction (kcal/mol)
- C=COC(=O)CCOC + C (methane) = C=COC=O + CCCOC: exchange of groups with methane; 9.8; 7.6